## Bonds broken and formed (calculated, gas phase, 298.15 K, bond dissociation enthalpies in kJ/mol, ±2 kJ/mol)

CC(=O)CC(=O)N(C)CC(C)=O + N → CC(=O)CC(=O)N(C)CC(N)=O + C
Broken: C-C in CC(=O)CC(=O)N(C)CC(C)=O 361, N-H in N 449
Formed: C-N in CC(=O)CC(=O)N(C)CC(N)=O 423, C-H in C 438
ΔH = 810 - 861 = -51 kJ/mol